A distorted molecule: calculated positions (Å), displacements from the relaxed shape (Å), forces (eV/Å, ±0.009) and work on the way back, half of force times distance (eV); atoms in the order of the SMILES, hydrogens last

CC(=O)N/C=C/[C@@H](C=O)C(F)(F)F

atom x y z dx dy dz Fx Fy Fz work
C1 -2.132 -0.817 3.400 0.000 0.000 0.000 -0.007 0.017 0.019 0.000
C2 -1.104 -0.037 2.625 0.000 0.000 0.000 0.024 -0.002 -0.022 0.000
O3 -0.523 0.924 3.084 0.000 0.000 0.000 -0.023 -0.017 -0.012 0.000
N4 -0.883 -0.480 1.341 0.000 0.000 0.000 -0.011 0.016 0.051 0.000
C5 0.014 0.151 0.489 0.000 0.000 0.000 -0.013 -0.001 -0.002 0.000
C6 0.285 -0.263 -0.748 0.000 0.000 0.000 0.006 0.006 -0.043 0.000
C7 1.266 0.451 -1.616 0.000 0.000 0.000 0.342 -0.328 -0.078 0.000
C8 2.335 -0.484 -2.177 0.000 0.000 0.000 -0.018 0.008 0.098 0.000
O9 2.415 -1.644 -1.867 0.000 0.000 0.000 0.014 -0.031 -0.020 0.000
C10 0.593 1.175 -2.769 0.000 0.000 0.000 3.101 -3.147 -1.151 0.000
F11 1.493 1.826 -3.522 0.000 0.000 0.000 0.606 -0.015 -0.405 0.000
F12 -0.222 2.000 -2.380 0.071 -0.072 -0.034 -4.040 4.069 2.007 0.324
F13 -0.048 0.318 -3.573 0.000 0.000 0.000 0.003 -0.589 -0.436 0.000
H14 -1.774 -0.946 4.417 0.000 0.000 0.000 0.000 -0.001 -0.002 0.000
H15 -3.051 -0.234 3.439 0.000 0.000 0.000 0.000 0.001 -0.002 0.000
H16 -2.351 -1.788 2.962 0.000 0.000 0.000 0.002 -0.012 -0.008 0.000
H17 -1.374 -1.293 1.016 0.000 0.000 0.000 0.011 0.005 -0.006 0.000
H18 0.478 1.020 0.935 0.000 0.000 0.000 0.003 -0.007 0.003 0.000
H19 -0.181 -1.150 -1.159 0.000 0.000 0.000 0.002 0.009 0.016 0.000
H20 1.786 1.229 -1.051 0.000 0.000 0.000 0.002 0.018 -0.005 0.000
H21 3.046 -0.029 -2.883 0.000 0.000 0.000 -0.007 0.002 -0.004 0.000

Sum of the work: 0.324 eV. Energy above the relaxed shape: 0.288 eV